Electron affinities of radicals, calculated (isolated molecules, 298.15 K, ±0.5 kcal/mol)

| radical | anion | electron affinity (kcal/mol) |
| --- | --- | --- |
| CCc1ccc(C[O])cn1 | CCc1ccc(C[O-])cn1 | 53.6 |
| COc1ccc([NH])cn1 | COc1ccc([NH-])cn1 | 36.4 |
| CP(C)C(=O)[CH]C1CC1 | CP(C)C(=O)[CH-]C1CC1 | 46.4 |
| [O]OCCC1CO1 | [O-]OCCC1CO1 | 35.6 |
| C=Cc1cc([S])n[nH]1 | C=Cc1cc([S-])n[nH]1 | 51.8 |
| C=CC1=CC(S)=N[N]1 | C=Cc1cc(S)n[n-]1 | 65.4 |
| [C]#Cc1cc(N)oc1Br | [C-]#Cc1cc(N)oc1Br | 69.7 |
| C#Cc1cc([NH])oc1Br | C#Cc1cc([NH-])oc1Br | 41.1 |